## Enthalpies of isomers, calculated (isolated molecules, 298.15 K)

### C12H9Cl (±2 kJ/mol)

isomer	ΔH relative to the lowest isomer listed (kJ/mol)
C#CC[C@H]1C=C1c1ccc(Cl)cc1	402.6
CC#CC1=C[C@H]1c1ccc(Cl)cc1	387.3
C#CCC=C=Cc1ccc(Cl)cc1	335.3
C#C[C@H]1C=C(c2ccc(Cl)cc2)C1	309.6
C#CC(=C)/C=C/c1ccc(Cl)cc1	261.6
C=Cc1ccc2cccc(Cl)c2c1	31.8
C=Cc1ccc2ccc(Cl)cc2c1	31.3
Clc1ccccc1-c1ccccc1	7.4
Clc1ccc(-c2ccccc2)cc1 ((4-chlorophenyl)benzene)	0.0

### C10H12O (±0.9 kJ/mol)

isomer	ΔH relative to the lowest isomer listed (kJ/mol)
CC#C/C=C/[C@H](C=O)C1CC1	4.3
CC#C/C=C\[C@H](C=O)C1CC1	0.0

### C9H10FN (±0.9 kJ/mol)

isomer	ΔH relative to the lowest isomer listed (kJ/mol)
F[C@H]1N[C@H]1Cc1ccccc1	0.3
F[C@H]1N[C@@H]1Cc1ccccc1	0.0